Computed conformers (isolated molecules, atoms numbered as in the SMILES, hydrogens last, from a machine-learned potential, ±0.1 kcal/mol):

C#Cc1ccc(NC(N)=O)cc1[C@H](O)Sc1ccnnn1:

{"conformer": "1", "shape": "C5-C6-N7-C8 -7°; C6-N7-C8-N9 -179°; N7-C8-N9-H26 -33°; C11-C12-C13-O14 25°; C12-C13-O14-H30 173°; hydrogen bond O14-H···N21 2.02 Å", "relative_energy_kcal_per_mol": 0.00}
{"conformer": "2", "shape": "C5-C6-N7-C8 144°; C6-N7-C8-N9 2°; N7-C8-N9-H26 -24°; C11-C12-C13-O14 31°; C12-C13-O14-H30 174°; hydrogen bond O14-H···N21 2.03 Å", "relative_energy_kcal_per_mol": 0.79}
{"conformer": "3", "shape": "C5-C6-N7-C8 -43°; C6-N7-C8-N9 2°; N7-C8-N9-H26 -28°; C11-C12-C13-O14 26°; C12-C13-O14-H30 173°; hydrogen bond O14-H···N21 2.04 Å", "relative_energy_kcal_per_mol": 1.15}
{"conformer": "4", "shape": "C5-C6-N7-C8 -8°; C6-N7-C8-N9 -178°; N7-C8-N9-H26 -31°; C11-C12-C13-O14 21°; C12-C13-O14-H30 -70°; hydrogen bond O14-H···N21 1.94 Å", "relative_energy_kcal_per_mol": 1.42}
{"conformer": "5", "shape": "C5-C6-N7-C8 -10°; C6-N7-C8-N9 -177°; N7-C8-N9-H26 -169°; C11-C12-C13-O14 -125°; C12-C13-O14-H30 171°; hydrogen bond O14-H···N21 2.05 Å", "relative_energy_kcal_per_mol": 4.39}

CC(C)NC(=O)NCC#N:

{"conformer": "1", "shape": "C1-C2-N4-C5 -73°; C2-N4-C5-O6 -10°; N4-C5-N7-C8 167°; C5-N7-C8-C9 -80°", "relative_energy_kcal_per_mol": 0.00}
{"conformer": "2", "shape": "C1-C2-N4-C5 -79°; C2-N4-C5-O6 6°; N4-C5-N7-C8 -167°; C5-N7-C8-C9 81°", "relative_energy_kcal_per_mol": 0.29}
{"conformer": "3", "shape": "C1-C2-N4-C5 -163°; C2-N4-C5-O6 9°; N4-C5-N7-C8 -169°; C5-N7-C8-C9 -178°", "relative_energy_kcal_per_mol": 0.42}
{"conformer": "4", "shape": "C1-C2-N4-C5 -67°; C2-N4-C5-O6 164°; N4-C5-N7-C8 -166°; C5-N7-C8-C9 89°", "relative_energy_kcal_per_mol": 1.57}
{"conformer": "5", "shape": "C1-C2-N4-C5 161°; C2-N4-C5-O6 -9°; N4-C5-N7-C8 27°; C5-N7-C8-C9 -81°", "relative_energy_kcal_per_mol": 1.72}

CC(=O)N1CSC[C@]1(Cl)C(=O)O:

{"conformer": "1", "shape": "C1-C2-N4-C5 -4°; C7-C8-C10-O11 8°; C8-C10-O12-H20 0°; hydrogen bond O12-H···O3 1.64 Å", "relative_energy_kcal_per_mol": 0.00}
{"conformer": "2", "shape": "C1-C2-N4-C5 6°; C7-C8-C10-O11 2°; C8-C10-O12-H20 7°; hydrogen bond O12-H···O3 1.63 Å", "relative_energy_kcal_per_mol": 0.20}
{"conformer": "3", "shape": "C1-C2-N4-C5 -2°; C7-C8-C10-O11 -66°; C8-C10-O12-H20 -178°", "relative_energy_kcal_per_mol": 1.91}
{"conformer": "4", "shape": "C1-C2-N4-C5 -178°; C7-C8-C10-O11 -70°; C8-C10-O12-H20 6°", "relative_energy_kcal_per_mol": 2.47}
{"conformer": "5", "shape": "C1-C2-N4-C5 -178°; C7-C8-C10-O11 -88°; C8-C10-O12-H20 -174°", "relative_energy_kcal_per_mol": 2.62}

C[C@H]1CCCC[C@H]1C(N)=O:

{"conformer": "1", "shape": "C6-C7-C8-N9 -111°; C7-C8-N9-H24 177°; C1 on C2 equatorial; C8 on C7 axial", "relative_energy_kcal_per_mol": 0.00}
{"conformer": "2", "shape": "C6-C7-C8-N9 -166°; C7-C8-N9-H24 176°; C1 on C2 axial; C8 on C7 equatorial", "relative_energy_kcal_per_mol": 0.33}
{"conformer": "3", "shape": "C6-C7-C8-N9 6°; C7-C8-N9-H24 -179°; C1 on C2 axial; C8 on C7 equatorial", "relative_energy_kcal_per_mol": 0.55}
{"conformer": "4", "shape": "C6-C7-C8-N9 61°; C7-C8-N9-H24 175°; C1 on C2 equatorial; C8 on C7 axial", "relative_energy_kcal_per_mol": 2.97}

OC[C@]1(B(O)O)C[C@@H](C(F)(F)NCn2ncnn2)CN1:

{"conformer": "1", "shape": "H21-O1-C2-C3 -180°; O1-C2-C3-B4 58°; C2-C3-B4-O5 149°; C3-B4-O5-H24 177°; C3-B4-O6-H25 2°; hydrogen bond O6-H···O1 1.91 Å", "relative_energy_kcal_per_mol": 0.00}
{"conformer": "2", "shape": "H21-O1-C2-C3 -74°; O1-C2-C3-B4 -174°; C2-C3-B4-O5 -72°; C3-B4-O5-H24 179°; C3-B4-O6-H25 1°; hydrogen bond O6-H···N20 2.09 Å", "relative_energy_kcal_per_mol": 1.30}
{"conformer": "3", "shape": "H21-O1-C2-C3 -78°; O1-C2-C3-B4 -173°; C2-C3-B4-O5 102°; C3-B4-O5-H24 2°; C3-B4-O6-H25 -4°; hydrogen bond O5-H···N20 2.10 Å", "relative_energy_kcal_per_mol": 3.62}
{"conformer": "4", "shape": "H21-O1-C2-C3 171°; O1-C2-C3-B4 -179°; C2-C3-B4-O5 -53°; C3-B4-O5-H24 -176°; C3-B4-O6-H25 173°; hydrogen bond N12-H···O6 2.16 Å; hydrogen bond N20-H···O1 2.23 Å", "relative_energy_kcal_per_mol": 3.69}
{"conformer": "5", "shape": "H21-O1-C2-C3 -178°; O1-C2-C3-B4 63°; C2-C3-B4-O5 139°; C3-B4-O5-H24 178°; C3-B4-O6-H25 4°; hydrogen bond O6-H···O1 1.92 Å", "relative_energy_kcal_per_mol": 4.29}

FC(F)(F)Oc1ccc(Sc2nnns2)cc1:

{"conformer": "1", "shape": "F1-C2-O5-C6 178°; C2-O5-C6-C7 4°; C8-C9-S10-C11 -90°; C9-S10-C11-N12 180°", "relative_energy_kcal_per_mol": 0.00}
{"conformer": "2", "shape": "F1-C2-O5-C6 180°; C2-O5-C6-C7 1°; C8-C9-S10-C11 -91°; C9-S10-C11-N12 1°", "relative_energy_kcal_per_mol": 0.78}
{"conformer": "3", "shape": "F1-C2-O5-C6 -60°; C2-O5-C6-C7 -90°; C8-C9-S10-C11 -83°; C9-S10-C11-N12 1°", "relative_energy_kcal_per_mol": 0.79}
{"conformer": "4", "shape": "F1-C2-O5-C6 -176°; C2-O5-C6-C7 172°; C8-C9-S10-C11 -94°; C9-S10-C11-N12 0°", "relative_energy_kcal_per_mol": 0.81}